Reaction energies (computed, isolated molecules, 298.15 K, ±0.5 kcal/mol)

reaction: type; ΔH (kcal/mol)
CP(C)CCO -> CP(C)CC=O + hydrogen, [H][H]: loss of hydrogen from the alcohol; 16.4
CS(=O)CC(O)O -> CS(=O)C=CO + water, O: loss of water; 12.6
CSC(C)O + chlorine, ClCl -> CSC(O)CCl + hydrogen chloride, Cl: chlorination of a saturated carbon; -27.2